Computed positions (Å) and forces (eV/Å, ±0.009), distorted molecules. Atoms in the order of the SMILES, hydrogens last

C=C/C=C\S[C@H](C#N)C=C

Energy above the relaxed shape: 0.611 eV

atom x y z Fx Fy Fz
C1 2.742 -0.171 -2.774 1.839 0.900 -2.922
C2 2.092 0.168 -1.713 -2.077 -0.556 3.468
C3 1.468 -0.844 -0.821 -1.053 1.636 1.438
C4 0.758 -0.603 0.348 1.987 1.134 -2.157
S5 0.735 1.012 1.100 -0.635 -0.802 -0.066
C6 -1.022 0.959 1.791 1.057 -1.087 -1.989
C7 -1.132 -0.174 2.658 -0.492 -2.932 3.040
N8 -1.258 -1.093 3.400 0.390 2.456 -2.167
C9 -2.001 0.913 0.667 -1.758 -2.858 0.101
C10 -2.868 -0.160 0.467 1.685 4.846 -1.574
H11 2.881 -1.190 -3.071 0.063 -0.331 -0.133
H12 3.171 0.638 -3.409 -0.286 -0.970 0.421
H13 1.959 1.184 -1.393 0.060 0.406 -0.142
H14 1.521 -1.856 -1.122 0.127 -0.902 -0.318
H15 0.378 -1.414 0.909 -0.463 -0.639 0.551
H16 -1.049 1.858 2.311 -0.271 1.567 1.119
H17 -1.927 1.725 -0.014 -0.184 0.516 -0.471
H18 -2.900 -0.947 1.105 -0.106 -2.202 1.777
H19 -3.564 -0.098 -0.360 0.116 -0.182 0.026

Nc1ccc(CC(=O)OO)cc1

Energy above the relaxed shape: 7.703 eV

atom x y z Fx Fy Fz
N1 -2.311 -2.787 1.370 -0.905 5.197 -0.562
C2 -1.540 -1.657 0.624 -0.001 -7.387 2.753
C3 -1.870 -0.412 0.616 -5.215 5.319 2.394
C4 -1.142 0.608 -0.067 -9.196 2.253 5.069
C5 -0.077 0.215 -0.596 5.011 0.275 -4.742
C6 0.641 1.390 -1.255 -5.047 -5.628 -8.584
C7 1.798 1.665 -0.809 16.970 1.602 10.281
O8 2.943 0.972 -0.540 -4.651 2.421 -2.253
O9 1.839 2.797 0.059 -9.286 -0.299 -4.912
O10 2.750 3.321 0.792 7.421 -3.824 0.286
C11 0.264 -1.163 -0.719 3.080 2.456 -0.328
C12 -0.336 -2.067 0.044 0.370 -3.355 -0.572
H13 -2.788 -2.233 2.164 1.055 -1.842 -1.376
H14 -1.676 -3.474 1.687 0.751 -0.489 0.685
H15 -2.871 -0.031 1.308 2.811 -1.269 -2.202
H16 -1.772 1.626 0.024 2.567 -1.970 -0.606
H17 1.060 1.003 -2.440 -1.033 0.332 2.763
H18 0.122 2.168 -1.706 -1.658 1.624 0.482
H19 3.492 2.400 0.492 -1.468 2.726 1.446
H20 1.223 -1.325 -1.198 -0.125 -0.368 -0.091
H21 0.128 -3.150 0.076 -1.451 2.228 0.066